## Calculated conformers (gas phase, atoms numbered as in the SMILES, hydrogens last, machine-learned potential, ±0.4 kJ/mol)

### CS[C@@H]1C(=O)OC[C@H]1c1ccc(C)cc1

conformer: shape | relative energy (kJ/mol)
1: C1-S2-C3-C4 -63°; C7-C8-C9-C10 35° | 0.0
2: C1-S2-C3-C4 -71°; C7-C8-C9-C10 -122° | 4.3
3: C1-S2-C3-C4 48°; C7-C8-C9-C10 -124° | 5.9
4: C1-S2-C3-C4 -167°; C7-C8-C9-C10 62° | 8.4
5: C1-S2-C3-C4 51°; C7-C8-C9-C10 113° | 9.6

### CS[C@@H]1C(=O)OC[C@H]1c1ccco1

1: C1-S2-C3-C4 -63°; C7-C8-C9-C10 -120° | 0.0
2: C1-S2-C3-C4 -72°; C7-C8-C9-C10 -123° | 0.3
3: C1-S2-C3-C4 49°; C7-C8-C9-C10 -122° | 1.6
4: C1-S2-C3-C4 -164°; C7-C8-C9-C10 -115° | 4.0

### CS[C@@H]1COC(=O)[C@@H]1CC#N

1: C1-S2-C3-C4 52°; C6-C8-C9-C10 174° | 0.0
2: C1-S2-C3-C4 -78°; C6-C8-C9-C10 177° | 2.6
3: C1-S2-C3-C4 -161°; C6-C8-C9-C10 165° | 4.7
4: C1-S2-C3-C4 52°; C6-C8-C9-C10 77° | 9.9
5: C1-S2-C3-C4 -65°; C6-C8-C9-C10 -58° | 11.0

### CS[C@@H]1COC(=O)[C@H]1CC#N

1: C1-S2-C3-C4 -77°; C6-C8-C9-C10 70° | 0.0
2: C1-S2-C3-C4 -153°; C6-C8-C9-C10 76° | 1.2
3: C1-S2-C3-C4 66°; C6-C8-C9-C10 68° | 2.9
4: C1-S2-C3-C4 76°; C6-C8-C9-C10 -162° | 3.6
5: C1-S2-C3-C4 -175°; C6-C8-C9-C10 -179° | 5.9

### CS[C@@H]1COC(=O)[C@@H]1N

1: C1-S2-C3-C4 -159°; C6-C8-N9-H17 -56° | 0.0
2: C1-S2-C3-C4 51°; C6-C8-N9-H17 -80° | 0.6
3: C1-S2-C3-C4 -159°; C6-C8-N9-H17 70° | 4.8
4: C1-S2-C3-C4 62°; C6-C8-N9-H17 167° | 5.3
5: C1-S2-C3-C4 -78°; C6-C8-N9-H17 45° | 6.7

### CS[C@@H]1COC(=O)[C@H]1N

1: C1-S2-C3-C4 -160°; C6-C8-N9-H17 -26° | 0.0
2: C1-S2-C3-C4 -74°; C6-C8-N9-H17 -40° | 0.0
3: C1-S2-C3-C4 67°; C6-C8-N9-H17 -43° | 1.8
4: C1-S2-C3-C4 -65°; C6-C8-N9-H17 -63° | 4.8
5: C1-S2-C3-C4 57°; C6-C8-N9-H17 -56° | 5.7